A relaxed molecule: calculated positions (Å); atoms in no particular order

atom x y z
H1 -0.721 1.464 1.639
C2 2.209 1.079 -0.439
C3 -0.077 0.316 0.251
H4 -1.577 -0.276 -1.277
H5 0.300 -1.458 -1.841
H6 -3.290 -1.096 0.166
H7 0.455 1.048 -1.668
H8 2.021 2.069 -0.034
O9 -1.542 -0.021 2.723
C10 1.200 -0.960 -1.481
C11 -1.402 -0.248 -0.207
H12 1.893 -0.883 -2.318
H13 2.684 0.478 0.339
H14 1.659 -1.602 -0.728
H15 0.344 -0.348 1.016
H16 -3.023 -1.363 2.575
C17 -2.381 -0.694 0.596
H18 2.908 1.163 -1.271
C19 0.916 0.419 -0.898
C20 -2.309 -0.698 2.062
O21 -0.270 1.611 0.799

SMILES: CC(C)[C@@H](O)/C=C\C=O